**Computed conformers (gas phase, atoms numbered as in the SMILES, hydrogens last, from a machine-learned potential, ±0.1 kcal/mol)**

CP(C)C(=O)/C=C\[C@H](O)S(C)(=O)=O:

conformer,shape,relative energy (kcal/mol)
1,C1-P2-C4-O5 -34°; P2-C4-C6-C7 -149°; C6-C7-C8-O9 -161°; C7-C8-O9-H23 -70°; C7-C8-S10-C11 -167°; hydrogen bond O9-H···O12 2.29 Å,0.00
2,C1-P2-C4-O5 -121°; P2-C4-C6-C7 170°; C6-C7-C8-O9 32°; C7-C8-O9-H23 -41°; C7-C8-S10-C11 -177°; hydrogen bond O9-H···O5 1.67 Å,0.56
3,C1-P2-C4-O5 22°; P2-C4-C6-C7 156°; C6-C7-C8-O9 -139°; C7-C8-O9-H23 -163°; C7-C8-S10-C11 -82°; hydrogen bond O9-H···O13 2.20 Å,0.88
4,C1-P2-C4-O5 -20°; P2-C4-C6-C7 163°; C6-C7-C8-O9 -144°; C7-C8-O9-H23 -164°; C7-C8-S10-C11 -82°; hydrogen bond O9-H···O12 2.22 Å,1.64
5,C1-P2-C4-O5 -128°; P2-C4-C6-C7 -161°; C6-C7-C8-O9 -72°; C7-C8-O9-H23 71°; C7-C8-S10-C11 173°; hydrogen bond O9-H···O5 1.93 Å,1.89

CC#CCSSCC1CCC1:

conformer,shape,relative energy (kcal/mol)
1,C3-C4-S5-S6 70°; C4-S5-S6-C7 -88°; S5-S6-C7-C8 -62°; S6-C7-C8-C9 -170°,0.00
2,C3-C4-S5-S6 -61°; C4-S5-S6-C7 92°; S5-S6-C7-C8 -165°; S6-C7-C8-C9 173°,0.33
3,C3-C4-S5-S6 179°; C4-S5-S6-C7 -94°; S5-S6-C7-C8 66°; S6-C7-C8-C9 169°,0.50
4,C3-C4-S5-S6 -72°; C4-S5-S6-C7 87°; S5-S6-C7-C8 69°; S6-C7-C8-C9 -78°,0.56
5,C3-C4-S5-S6 -180°; C4-S5-S6-C7 87°; S5-S6-C7-C8 67°; S6-C7-C8-C9 171°,0.66

NC(=O)/C=C/S:

conformer,shape,relative energy (kcal/mol)
1,H7-N1-C2-O3 173°; N1-C2-C4-C5 -180°; C4-C5-S6-H11 0°,0.00
2,H7-N1-C2-O3 178°; N1-C2-C4-C5 180°; C4-C5-S6-H11 180°,0.01
3,H7-N1-C2-O3 -10°; N1-C2-C4-C5 22°; C4-C5-S6-H11 2°,1.79
4,H7-N1-C2-O3 154°; N1-C2-C4-C5 -22°; C4-C5-S6-H11 173°,2.28